# Computed geometry (isolated molecules, Å, at the energy minimum)

34
C14H20
C 0.72 -0.02 -1.50
H -0.05 0.23 -3.52
H -0.60 -1.86 -2.77
H 0.80 -1.45 0.59
H -2.14 -1.75 -1.93
H 0.28 -3.41 -1.13
H -2.03 -2.54 0.67
H -1.39 -3.95 -1.26
H -0.57 -0.94 2.59
C -0.27 -1.29 0.49
H -0.55 -3.34 1.20
H 3.02 2.22 2.49
C 2.00 2.19 2.13
C -0.02 0.92 1.69
C 1.30 0.99 2.16
C 0.42 0.82 -2.73
C 1.40 3.34 1.63
H -1.63 2.04 0.84
H 1.32 1.27 -3.14
H -1.81 -0.24 1.55
H 1.19 0.61 -0.74
C -0.76 -3.11 -0.98
H 1.94 4.27 1.60
C -0.61 2.08 1.20
H 1.77 0.10 2.54
C -0.53 -0.68 -0.91
C -0.73 -0.40 1.65
H -1.30 0.10 -0.83
H 1.44 -0.80 -1.75
C -0.96 -2.66 0.46
C 0.09 3.28 1.17
H -0.27 1.63 -2.47
C -1.06 -1.84 -1.78
H -0.39 4.17 0.78

Structure: CC[C@H]1CCC[C@@H]1Cc1ccccc1

23
C7H15N
H -3.41 0.95 0.93
H 2.92 0.25 -0.22
H -0.19 -0.32 2.17
H 2.12 -1.99 0.02
C -2.64 0.31 0.48
H 1.06 -1.36 2.07
C -1.37 1.10 0.20
H -0.96 1.50 1.13
H -0.53 -1.76 0.24
H -1.61 1.97 -0.41
C 0.99 1.07 -0.80
C 1.45 -1.33 -0.54
C 0.21 -0.95 0.26
H 1.19 1.75 0.03
H -2.46 -0.52 1.17
C -0.30 0.28 -0.50
N 0.62 -0.57 1.61
C 2.11 0.02 -0.91
H -0.71 -0.09 -1.44
H 1.14 -1.86 -1.44
H 0.88 1.67 -1.70
H -3.05 -0.11 -0.44
H 2.54 -0.02 -1.91

Structure: CC[C@H]1CCC[C@H]1N